Geometry (computed, gas phase, Å, at the energy minimum)

50
C17H28OS4
S -1.820 -1.280 1.309
C 4.652 0.726 -2.144
H 4.414 -0.749 -3.690
H 0.293 -1.549 -0.467
C -6.214 0.619 1.415
H -5.157 -1.152 2.028
H -3.448 1.224 1.228
H 4.695 -1.696 -0.803
H 5.063 1.474 -2.825
H -1.969 0.336 3.058
C 2.713 -1.421 -1.630
H 5.925 -0.878 -2.799
C -0.793 0.012 0.566
H -7.122 0.080 1.146
H -6.084 1.439 0.707
H 0.818 1.359 -0.823
H -4.737 -0.632 0.396
H 2.250 -1.520 -2.614
H 5.204 0.829 -1.205
C 0.736 0.540 -2.784
H 2.588 1.079 0.784
C 4.858 -0.679 -2.694
H 2.253 -2.169 -0.983
H 3.134 1.992 -1.316
S 2.255 1.295 -3.428
H -6.719 0.440 3.515
O 0.086 0.650 1.479
C 2.416 -0.022 -1.072
S -4.586 1.551 3.317
H -6.892 2.087 2.892
H 0.293 -0.838 2.909
H -1.444 0.831 0.258
C 0.887 -0.132 2.326
H -3.093 -1.004 3.278
C -2.701 -0.294 2.550
H 1.367 0.586 2.985
C 3.186 1.051 -1.870
H 3.937 -0.004 0.469
C -4.985 -0.277 1.395
H -0.930 -0.719 -1.405
C -6.303 1.176 2.830
C -3.837 0.538 1.981
C -0.126 -0.569 -0.681
C 2.856 0.096 0.395
H 0.565 -0.421 -3.271
C 4.205 -1.707 -1.781
H 4.338 -2.713 -2.181
C 0.936 0.370 -1.278
S 2.152 -1.145 1.520
H -0.114 1.187 -2.995
SMILES: C1CS[C@@H](CS[C@@H]2C[C@@H]3CS[C@@H]4CCCC[C@]34CSCO2)C1

50
C17H28OS4
H 0.641 4.883 1.168
C 1.202 1.020 -0.670
C 1.125 0.078 0.549
H -0.943 -6.012 2.069
H 2.056 -0.487 0.618
C 0.627 2.436 -0.420
C -2.467 -6.323 0.583
C 0.299 4.688 -1.591
S -3.125 -4.624 0.484
H -0.992 3.452 0.585
H -1.466 -3.128 -0.365
H 2.382 5.038 1.146
S 0.269 -2.110 1.855
H 1.285 6.376 -0.659
H 2.741 1.499 -2.145
H 0.674 0.562 -1.512
H 0.054 -1.495 -0.454
C -1.474 -3.829 0.468
H 3.261 0.342 -0.922
H 1.531 2.721 1.521
C -0.478 -4.964 0.242
C 1.535 4.641 0.584
H -2.879 -0.398 -0.670
H -0.652 1.870 1.245
C 0.001 -0.949 0.494
C -1.266 -3.068 1.772
O -1.304 -0.409 0.633
C 1.653 3.119 0.511
H -1.281 -0.237 -1.420
H -0.287 2.741 -2.336
C 0.521 3.188 -1.755
H 2.375 5.166 -1.323
C 1.435 5.303 -0.783
H 1.443 3.051 -2.322
S -2.186 1.839 -0.554
H -2.098 -2.391 1.953
S 3.303 2.593 -0.072
H 0.238 5.152 -2.576
C -0.719 2.432 0.315
H -2.554 -6.796 -0.394
C -1.009 -6.178 0.994
H 1.039 0.631 1.485
H -0.429 -5.194 -0.824
H -1.210 -3.760 2.612
C 2.661 1.233 -1.093
H -0.657 4.883 -1.097
C -1.890 0.047 -0.563
H -3.057 -6.886 1.302
H -0.442 -7.080 0.762
H 0.518 -4.666 0.571
SMILES: C1CS[C@@H](CS[C@@H]2C[C@@H]3CS[C@H]4CCCC[C@@]34CSCO2)C1

50
C17H28OS4
S -1.970 1.940 1.364
C 1.072 -4.623 0.554
H 2.665 -2.291 1.948
O -2.547 -0.168 -0.109
H -3.159 2.309 -0.663
H 3.016 -5.336 -0.073
C 0.504 -0.939 1.720
C 3.118 -3.180 0.084
C 0.439 -3.475 1.344
H 2.942 -3.041 -0.983
H -0.980 3.897 -3.057
S 2.921 -0.396 0.547
H 2.961 -4.721 1.568
C -1.227 3.195 -1.033
C 2.600 -4.544 0.551
H -3.030 -1.085 -1.824
H -2.854 3.795 0.251
H -1.554 6.239 -2.589
H -2.185 5.800 -1.000
H 1.776 0.710 2.373
H 0.742 -1.297 2.726
C 1.462 0.247 1.440
H -1.484 -0.197 -1.876
H 0.712 5.598 -1.934
C -1.446 5.540 -1.760
H 0.099 6.461 -0.513
C -2.128 -0.841 -1.267
H 0.756 -5.575 0.984
C -0.976 -0.533 1.762
C -0.052 5.598 -1.157
H 0.754 -3.544 2.390
C 0.431 -1.924 -0.660
H 0.699 -4.615 -0.473
H -1.603 -1.425 1.753
H 4.197 -3.119 0.233
C 0.888 -2.114 0.800
C -1.464 0.379 0.626
H -0.647 -3.558 1.326
C 2.425 -2.102 0.895
S -1.283 -2.420 -1.034
H -2.658 3.882 -2.514
H -0.803 2.265 -1.411
H -0.657 0.584 -0.081
H -1.163 -0.033 2.715
C -2.401 2.874 -0.117
H 1.041 -2.538 -1.317
S 0.095 4.095 -0.139
C -1.634 4.095 -2.205
H 1.015 1.029 0.829
H 0.576 -0.897 -0.990
SMILES: C1CS[C@@H](CS[C@H]2C[C@@H]3CS[C@@H]4CCCC[C@@]34CSCO2)C1

42
C14H24N2S2
H 2.358 3.936 -0.626
C 1.746 -1.577 -0.342
H 2.578 3.052 0.884
C -0.628 -3.821 1.637
H 1.812 -3.425 -1.270
H -0.782 -3.329 -1.330
C 0.083 5.243 0.090
H 0.627 -2.150 2.099
H 2.506 -1.017 -0.884
C -2.174 -0.744 -1.327
H -1.473 1.079 -2.281
H 0.648 -0.090 0.823
C 0.506 -0.736 -0.047
H -1.897 -1.409 -2.150
H 0.793 4.423 1.948
H 0.472 5.847 -0.728
H -0.205 -5.041 0.022
C 0.161 0.120 -1.276
H 2.190 -1.954 0.587
S 1.282 1.541 -1.443
C 1.208 4.758 0.996
S -0.689 3.736 -0.586
C -0.387 -2.325 1.736
H -3.224 -0.482 -1.466
C -0.533 -1.833 0.283
H -2.316 -0.763 0.800
N 1.182 -2.639 -1.179
C -1.308 0.508 -1.368
H -0.229 -4.373 2.486
H -1.703 -4.030 1.571
H 0.406 -0.472 -2.162
H 0.408 2.034 0.716
H -2.616 -2.334 0.079
H -1.584 1.156 -0.530
H -0.672 5.816 0.623
C -0.064 -3.060 -0.549
C -1.985 -1.444 0.010
C 1.849 3.584 0.274
H -1.083 -1.823 2.405
H 1.923 5.555 1.197
C 0.718 2.643 -0.133
N 0.097 -4.160 0.413
SMILES: C1CS[C@@H](S[C@@H]2CCC[C@@]34CCN[C@@H]3NC[C@@H]24)C1